Distorted molecules, computed positions (Å) and forces (eV/Å, ±0.009). Atoms in the order of the SMILES, hydrogens last

# [N-]=[N+]=NC(=O)[C@H]1CCCO1

Energy above the relaxed shape: 2.940 eV

17
positions, forces
N -2.685 -3.231 1.800 0.391 3.250 -1.027
N -2.487 -2.179 1.402 0.735 -0.478 -0.721
N -2.173 -0.924 0.791 -1.866 -2.868 2.605
C -0.992 -1.044 0.107 -0.865 2.283 -1.570
O -0.332 -1.996 -0.167 0.870 -1.131 0.210
C -0.688 0.425 -0.510 -4.107 -0.282 8.640
C 0.048 1.156 0.621 3.358 -1.393 -1.826
C 1.529 0.665 0.194 0.263 6.280 -1.236
C 1.467 0.496 -1.418 -2.117 -2.916 5.543
O -0.028 0.312 -1.530 6.634 0.180 -9.019
H -1.541 1.052 -0.648 -1.527 -0.353 -0.258
H -0.212 0.927 1.629 -0.244 -0.209 0.497
H 0.074 2.178 0.424 -0.541 1.860 -0.039
H 2.405 1.391 0.602 -2.089 -1.543 -1.164
H 1.643 -0.199 0.635 0.991 -4.709 1.985
H 1.903 1.336 -1.857 0.104 0.933 -1.490
H 1.886 -0.529 -1.503 0.011 1.095 -1.131

# C=CC[C@H](C=C)S/C=C/B(O)O

Energy above the relaxed shape: 1.493 eV

25
positions, forces
C -2.337 -1.148 3.533 1.069 -3.855 -3.097
C -2.182 -1.152 2.157 -1.311 1.293 2.961
C -2.283 0.148 1.346 5.140 -1.050 4.647
C -0.903 0.417 0.712 -3.551 -0.078 -3.092
C -0.959 1.710 0.054 1.577 2.840 -0.863
C -0.036 2.707 0.245 -2.723 -1.452 -0.966
S -0.689 -0.880 -0.538 -0.208 -0.736 -0.515
C 0.826 -0.466 -1.208 2.060 -1.208 -1.484
C 1.643 -1.129 -2.098 -4.118 -2.470 0.804
B 2.995 -0.703 -2.585 0.699 -1.948 -1.742
O 3.548 0.371 -2.057 1.835 1.852 0.061
O 3.715 -1.433 -3.565 -0.345 1.083 1.026
H -2.253 -2.158 4.075 -0.212 1.934 -0.686
H -2.397 -0.258 4.031 -0.363 1.947 1.470
H -2.078 -2.105 1.694 0.122 -0.352 -0.649
H -2.958 0.082 0.646 -3.717 -0.178 -3.808
H -2.440 1.003 2.000 -0.430 -0.151 0.147
H -0.101 0.360 1.293 2.976 -0.315 3.094
H -1.723 1.872 -0.703 -0.147 -0.102 0.252
H 0.744 2.568 0.904 1.582 -0.265 1.349
H -0.128 3.669 -0.210 -0.079 0.270 -0.376
H 1.324 0.374 -0.860 0.181 1.994 1.030
H 1.162 -2.122 -2.410 0.992 1.232 -0.043
H 4.404 0.591 -2.476 -0.762 -0.210 0.446
H 3.292 -2.231 -3.867 -0.266 -0.074 0.034

# CC(=O)N[C@H]1C(=O)NC(=O)[C@@H]1N(C)C

Energy above the relaxed shape: 0.296 eV

27
positions, forces
C 1.947 -0.474 3.373 0.144 -0.082 0.005
C 1.595 -0.173 1.942 -0.988 0.492 0.716
O 2.327 -0.448 1.007 -0.625 0.266 0.127
N 0.353 0.461 1.791 4.413 -2.274 -5.957
C 0.058 0.878 0.405 -0.386 0.082 1.101
C 1.148 1.757 -0.213 0.010 -0.048 0.207
O 1.759 2.641 0.326 0.010 0.014 -0.030
N 1.253 1.387 -1.540 -0.011 -0.012 0.011
C 0.530 0.258 -1.883 0.014 0.017 0.014
O 0.475 -0.218 -2.989 -0.007 0.000 0.013
C -0.180 -0.241 -0.620 0.005 -0.059 0.228
N -1.576 -0.595 -0.775 0.003 0.027 -0.011
C -2.338 0.376 -1.548 0.012 0.014 0.007
C -1.754 -1.935 -1.320 -0.016 -0.029 -0.017
H 1.113 -0.326 4.055 -0.004 0.003 -0.018
H 2.294 -1.501 3.437 0.013 -0.015 0.028
H 2.768 0.177 3.665 0.008 0.003 0.010
H -0.147 0.753 2.508 -2.578 1.565 3.742
H -0.840 1.491 0.480 -0.019 0.057 -0.172
H 1.884 1.844 -2.180 -0.006 -0.001 0.010
H 0.369 -1.124 -0.294 -0.004 -0.009 -0.019
H -2.058 0.388 -2.609 -0.002 -0.005 0.000
H -3.396 0.132 -1.471 -0.004 0.000 -0.003
H -2.200 1.379 -1.145 -0.001 -0.014 0.001
H -1.395 -2.026 -2.351 -0.006 0.005 0.005
H -2.814 -2.183 -1.294 0.024 0.006 -0.001
H -1.219 -2.650 -0.698 0.000 -0.002 0.004